# Bonds broken and formed, computed (isolated molecules, 298.15 K, bond dissociation enthalpies in kcal/mol, machine-learned potential, ±0.5 kcal/mol)

trifluoromethylbenzene, FC(F)(F)c1ccccc1 + methane, C -> toluene, Cc1ccccc1 + fluoroform, FC(F)F
Broken: C-C in trifluoromethylbenzene, FC(F)(F)c1ccccc1 110.5, C-H in methane, C 104.7
Formed: C-C in toluene, Cc1ccccc1 103.0, C-H in fluoroform, FC(F)F 106.6
ΔH = 215.2 - 209.6 = 5.6 kcal/mol